# Calculated conformers (gas phase, atoms numbered as in the SMILES, hydrogens last, from a machine-learned potential, ±0.1 kcal/mol)

## CCc1ccc2c(/N=C/c3nnns3)cncc2c1

conformer: shape, energy above the lowest (kcal/mol)
1: C1-C2-C3-C4 76°; C6-C7-N8-C9 -140°; N8-C9-C10-N11 -179°, 0.00
2: C1-C2-C3-C4 -75°; C6-C7-N8-C9 -140°; N8-C9-C10-N11 -179°, 0.01

## CCc1ccc2c(/N=C\c3nnns3)cncc2c1

1: C1-C2-C3-C4 -74°; C6-C7-N8-C9 99°; N8-C9-C10-N11 -174°, 0.00
2: C1-C2-C3-C4 -74°; C6-C7-N8-C9 -103°; N8-C9-C10-N11 174°, 0.04
3: C1-C2-C3-C4 -74°; C6-C7-N8-C9 -100°; N8-C9-C10-N11 176°, 0.04

## CCc1ccc2c(c1)S[C@@H](C#N)[C@@H](NN)[C@@H]2S(N)(=O)=O

1: C1-C2-C3-C4 79°; C10-C13-N14-N15 -69°; C13-N14-N15-H32 -90°; C13-C16-S17-N18 -75°; C16-S17-N18-H35 131°; hydrogen bond N14-H···O20 2.24 Å, 0.00
2: C1-C2-C3-C4 91°; C10-C13-N14-N15 85°; C13-N14-N15-H32 108°; C13-C16-S17-N18 -74°; C16-S17-N18-H35 -98°; hydrogen bond N14-H···O19 2.29 Å, 2.43
3: C1-C2-C3-C4 -170°; C10-C13-N14-N15 -166°; C13-N14-N15-H32 -154°; C13-C16-S17-N18 169°; C16-S17-N18-H35 108°, 3.30
4: C1-C2-C3-C4 152°; C10-C13-N14-N15 -85°; C13-N14-N15-H32 -151°; C13-C16-S17-N18 -83°; C16-S17-N18-H35 145°, 3.59

## CCc1ccc2c(c1)S[C@@H](C#N)[C@@H](NN)[C@H]2S(N)(=O)=O

1: C1-C2-C3-C4 88°; C10-C13-N14-N15 -176°; C13-N14-N15-H32 145°; C13-C16-S17-N18 80°; C16-S17-N18-H35 -109°; hydrogen bond N14-H···O19 2.20 Å, 0.00
2: C1-C2-C3-C4 -85°; C10-C13-N14-N15 -177°; C13-N14-N15-H32 145°; C13-C16-S17-N18 81°; C16-S17-N18-H35 117°; hydrogen bond N14-H···O19 2.20 Å, 0.02
3: C1-C2-C3-C4 93°; C10-C13-N14-N15 -152°; C13-N14-N15-H32 137°; C13-C16-S17-N18 -45°; C16-S17-N18-H35 -143°; hydrogen bond N15-H···O19 2.20 Å, 2.72
4: C1-C2-C3-C4 82°; C10-C13-N14-N15 -51°; C13-N14-N15-H32 100°; C13-C16-S17-N18 -168°; C16-S17-N18-H35 -110°; hydrogen bond N14-H···O19 2.14 Å, 3.66
5: C1-C2-C3-C4 -87°; C10-C13-N14-N15 -86°; C13-N14-N15-H32 149°; C13-C16-S17-N18 80°; C16-S17-N18-H35 -103°; hydrogen bond N14-H···O19 2.27 Å; hydrogen bond N18-H···N12 2.25 Å, 4.76

## CCc1ccc2c(c1)S[C@@H](C#N)[C@H](NN)[C@@H]2S(N)(=O)=O

1: C1-C2-C3-C4 -86°; C10-C13-N14-N15 -178°; C13-N14-N15-H32 -143°; C13-C16-S17-N18 176°; C16-S17-N18-H35 -131°, 0.00
2: C1-C2-C3-C4 91°; C10-C13-N14-N15 167°; C13-N14-N15-H32 -36°; C13-C16-S17-N18 69°; C16-S17-N18-H35 -86°, 0.00
3: C1-C2-C3-C4 86°; C10-C13-N14-N15 -179°; C13-N14-N15-H32 -143°; C13-C16-S17-N18 176°; C16-S17-N18-H35 -130°, 0.00
4: C1-C2-C3-C4 94°; C10-C13-N14-N15 168°; C13-N14-N15-H32 142°; C13-C16-S17-N18 68°; C16-S17-N18-H35 150°, 0.59
5: C1-C2-C3-C4 -89°; C10-C13-N14-N15 80°; C13-N14-N15-H32 148°; C13-C16-S17-N18 163°; C16-S17-N18-H35 -120°; hydrogen bond N14-H···O20 2.25 Å, 1.43

## CCc1ccc2c(c1N)CC2

1: C1-C2-C3-C4 -102°; C7-C8-N9-H19 -154°, 0.00
2: C1-C2-C3-C4 4°; C7-C8-N9-H19 23°, 0.50